Geometry, calculated (gas phase, Å, at the energy minimum)

21
C6H11ClF2O
H 2.0704 1.2070 0.9021
C -0.3795 0.1046 0.0029
C -1.9227 0.6034 -1.9454
H -0.6029 -1.5236 1.3677
F 3.2864 0.4959 2.2965
C 1.2208 -0.5408 1.9123
H -2.3973 1.4277 -1.4097
Cl -1.1281 1.3697 1.0513
C 0.2105 -0.9963 0.8667
H -2.6626 0.1464 -2.6069
C 2.3599 0.2495 1.3325
C -1.4176 -0.4306 -0.9654
H -2.2573 -0.8468 -0.4065
H -0.9517 -1.2437 -1.5275
H -1.0832 1.7869 -3.2513
H 0.3930 0.6279 -0.5551
O -0.8014 1.0649 -2.6888
H 1.6505 -1.4075 2.4141
H 0.6882 -1.7062 0.1885
H 0.7396 0.0807 2.6658
F 2.9850 -0.4692 0.3561

Structure: OCC[C@@H](Cl)CCC(F)F

27
C10H14ClNO
N -2.5591 1.4451 2.6101
C 1.5845 0.2498 -0.0739
H 1.7621 -0.9155 -2.5837
H 2.6059 -0.0300 -0.3375
H -2.8651 -0.5313 3.0784
H 1.4063 1.2506 -0.4772
H -2.0196 3.3567 2.0825
C 0.6216 -0.6878 -0.7787
C -0.8629 -0.2414 2.3552
Cl 0.9111 -2.3796 -0.2125
H -0.0920 -2.5215 -2.8258
H -0.5895 -1.2837 2.4512
C -1.6729 2.3335 2.1507
H 1.6782 -0.6956 1.8589
C -0.3757 2.0093 1.7774
H 0.6151 0.4210 -2.5850
O -0.1093 -1.1740 -4.4089
C 0.7549 -0.6208 -2.2860
H -0.6669 -1.7733 -4.9062
C -0.2611 -1.4624 -3.0259
C 0.0560 0.6880 1.8784
H -1.2699 -1.2068 -2.6849
H 2.1641 0.9937 1.8489
C -2.1413 0.1812 2.7041
C 1.4381 0.2845 1.4488
H -0.4036 -0.4728 -0.4778
H 0.2912 2.7830 1.4192

Structure: OCC[C@@H](Cl)CCc1ccncc1

22
C9H10Cl2O
H 1.1486 -0.2793 -1.4890
C 0.4412 0.0963 1.6455
Cl 0.9351 4.0248 2.1130
C 0.8840 1.3257 2.1112
O -0.3926 -0.9200 -2.7238
Cl -1.5226 -2.3821 1.3664
H -0.2193 -2.9742 -1.0786
C -0.4924 0.0197 0.6121
C 0.1734 -2.0288 -0.7054
H -1.6966 1.1449 -0.7556
H 0.9937 -2.2519 -0.0211
C -0.5414 2.4375 0.5052
C 0.7022 -1.2057 -1.8604
C 0.3875 2.4885 1.5331
C -0.9318 -1.3025 0.0514
H -1.7847 -1.1535 -0.6032
H 0.8093 -0.8118 2.1035
H 1.6015 1.3902 2.9155
H -0.0724 -0.3933 -3.4571
H -0.9184 3.3525 0.0732
H 1.4728 -1.7741 -2.3863
C -0.9771 1.1970 0.0505

Structure: OCC[C@@H](Cl)c1ccc(Cl)cc1

19
C4H10BClO3
C -0.1799 0.7193 0.4739
C 0.7210 0.2023 1.5907
Cl -1.6667 -1.5911 0.4807
H 0.3824 1.4061 -0.1598
H 1.1343 1.0595 2.1240
O -1.0750 1.1797 -2.4136
O 2.5784 0.0672 0.1135
H 2.5094 -0.9227 1.9398
H 0.1378 -0.3775 2.3073
H -3.2383 -0.7390 -1.1460
H 3.3191 -0.4643 -0.1797
B -1.6560 0.2606 -1.5985
H 0.0872 -0.9020 -0.9081
H -1.6862 1.5047 -3.0782
H -1.0053 1.2832 0.9127
C 1.8594 -0.6644 1.1002
H 1.4717 -1.5973 0.6797
C -0.7368 -0.3500 -0.4571
O -2.9567 -0.0743 -1.7814

Structure: OCCC[C@@H](Cl)B(O)O

19
C5H11ClOS
Cl 0.0922 -0.3572 2.8942
H -0.2369 1.8087 1.1478
S 2.1001 -2.0642 1.5059
H 2.9776 -1.1718 1.9804
H -1.7623 0.0050 0.4003
C -0.0252 1.2889 0.2130
C -1.2380 0.0184 -1.6638
H 0.3354 2.0441 -0.4902
C 1.1113 0.2955 0.4468
H -0.0485 -1.4785 0.8397
H -0.5711 -1.6930 -2.3360
C -1.3331 0.7066 -0.3183
H 1.9482 0.8160 0.9177
H -2.0511 1.5233 -0.4144
O -0.6005 -1.2456 -1.4894
H 1.4653 -0.1092 -0.5007
H -2.2405 -0.1242 -2.0744
H -0.6680 0.6388 -2.3634
C 0.7451 -0.9017 1.3048

Structure: OCCCC[C@@H](S)Cl